Conformers of N#C[C@@H](CC1CC1)N=O (calculated, isolated molecules, atoms numbered as in the SMILES, hydrogens last, machine-learned potential, ±0.1 kcal/mol):

conformer: shape | relative energy (kcal/mol)
1: C2-C3-C4-C5 56°; C3-C4-C5-C6 84°; C2-C3-N8-O9 -1° | 0.00
2: C2-C3-C4-C5 -61°; C3-C4-C5-C6 -150°; C2-C3-N8-O9 146° | 0.51
3: C2-C3-C4-C5 -175°; C3-C4-C5-C6 151°; C2-C3-N8-O9 131° | 0.82
4: C2-C3-C4-C5 -62°; C3-C4-C5-C6 -81°; C2-C3-N8-O9 -134° | 1.12
5: C2-C3-C4-C5 -167°; C3-C4-C5-C6 149°; C2-C3-N8-O9 -121° | 1.61